**Calculated enthalpies of homolysis of N=C(CS)c1cccs1 (gas phase, 298.15 K, ±2 kJ/mol)**

| bond | radicals formed | enthalpy of homolysis (kJ/mol) |
| --- | --- | --- |
| C-C | N=[C]c1cccs1 + [CH2]S | 336.9 |
| C-S | [CH2]C(=N)c1cccs1 + [SH] | 272.1 |
| C-C | N=[C]CS + [c]1cccs1 | 456.9 |
| N-H | [N]=C(CS)c1cccs1 + [H] | 387.1 |
| C-H | N=C([CH]S)c1cccs1 + [H] | 357.1 |
| S-H | N=C(C[S])c1cccs1 + [H] | 366.1 |
| C-H | N=C(CS)c1[c]ccs1 + [H] | 481.6 |
| C-H | N=C(CS)c1c[c]cs1 + [H] | 481.7 |
| C-H | N=C(CS)c1cc[c]s1 + [H] | 483.9 |